**Calculated bond dissociation enthalpies (gas phase, 298.15 K, machine-learned potential, ±0.02 eV)**

**CC(CC#N)CC(C)(C)C**

bond	radicals formed	bond dissociation enthalpy (eV)
C-C	[CH2]C(C)CC(C)(C)C + [C]#N	5.288
C-H	[CH2]C(C)(C)CC(C)CC#N + [H] (hydrogen atom)	4.410
C-H	[CH2]C(CC#N)CC(C)(C)C + [H] (hydrogen atom)	4.404
C-H	CC([CH]C(C)(C)C)CC#N + [H] (hydrogen atom)	4.245
C-H	C[C](CC#N)CC(C)(C)C + [H] (hydrogen atom)	4.149
C-H	CC([CH]C#N)CC(C)(C)C + [H] (hydrogen atom)	4.012
C-C	[CH3] (methyl radical) + CC(C)(C)C[CH]CC#N	3.816
C-C	C[CH]CC#N + [CH2]C(C)(C)C	3.800
C-C	[CH2]C(C)CC#N + C[C](C)C (tert-butyl radical)	3.671
C-C	C[C](C)CC(C)CC#N + [CH3] (methyl radical)	3.669
C-C	C[CH]CC(C)(C)C + [CH2]C#N	3.492

**CC(CC#N)CC(N)=O**

bond	radicals formed	bond dissociation enthalpy (eV)
C-C	[CH2]C(C)CC(N)=O + [C]#N	5.353
N-H	CC(CC#N)CC([NH])=O + [H] (hydrogen atom)	4.899
C-H	[CH2]C(CC#N)CC(N)=O + [H] (hydrogen atom)	4.441
C-N	CC(C[C]=O)CC#N + [NH2] (amino radical)	4.339
C-H	C[C](CC#N)CC(N)=O + [H] (hydrogen atom)	4.246
C-H	CC([CH]C(N)=O)CC#N + [H] (hydrogen atom)	4.147
C-H	CC([CH]C#N)CC(N)=O + [H] (hydrogen atom)	4.094
C-C	[CH3] (methyl radical) + N#CC[CH]CC(N)=O	3.954
C-C	[CH2]C(C)CC#N + N[C]=O	3.872
C-C	C[CH]CC#N + [CH2]C(N)=O	3.823
C-C	C[CH]CC(N)=O + [CH2]C#N	3.646

**CC(CC#N)CC1CC1**

bond	radicals formed	bond dissociation enthalpy (eV)
C-C	[CH2]C(C)CC1CC1 + [C]#N	5.312
C-H	CC(CC#N)CC1[CH]C1 + [H] (hydrogen atom)	4.687
C-H	CC(CC#N)C[C]1CC1 + [H] (hydrogen atom)	4.574
C-H	[CH2]C(CC#N)CC1CC1 + [H] (hydrogen atom)	4.417
C-C	[CH2]C(C)CC#N + [CH]1CC1	4.294
C-H	C[C](CC#N)CC1CC1 + [H] (hydrogen atom)	4.235
C-H	CC([CH]C1CC1)CC#N + [H] (hydrogen atom)	4.228
C-H	CC([CH]C#N)CC1CC1 + [H] (hydrogen atom)	4.050
C-C	[CH3] (methyl radical) + N#CC[CH]CC1CC1	3.902
C-C	C[CH]CC#N + [CH2]C1CC1	3.775
C-C	C[CH]CC1CC1 + [CH2]C#N	3.597

**CC(CC#N)CCN**

bond	radicals formed	bond dissociation enthalpy (eV)
C-C	[CH2]C(C)CCN + [C]#N	5.331
C-H	[CH2]C(CC#N)CCN + [H] (hydrogen atom)	4.436
C-H	CC([CH]CN)CC#N + [H] (hydrogen atom)	4.322
N-H	CC(CC#N)CC[NH] + [H] (hydrogen atom)	4.314
C-H	C[C](CC#N)CCN + [H] (hydrogen atom)	4.231
C-H	CC([CH]C#N)CCN + [H] (hydrogen atom)	4.057
C-H	CC(CC#N)C[CH]N + [H] (hydrogen atom)	3.925
C-C	C[CH]CC#N + [CH2]CN	3.911
C-C	[CH3] (methyl radical) + N#CC[CH]CCN	3.855
C-N	[CH2]CC(C)CC#N + [NH2] (amino radical)	3.708
C-C	[CH2]C(C)CC#N + [CH2]N	3.595
C-C	C[CH]CCN + [CH2]C#N	3.594

**CC(CC#N)CCO**

bond	radicals formed	bond dissociation enthalpy (eV)
C-C	[CH2]C(C)CCO + [C]#N	5.320
O-H	CC(CC#N)CC[O] + [H] (hydrogen atom)	4.579
C-H	[CH2]C(CC#N)CCO + [H] (hydrogen atom)	4.444
C-H	CC([CH]CO)CC#N + [H] (hydrogen atom)	4.331
C-H	C[C](CC#N)CCO + [H] (hydrogen atom)	4.247
C-H	CC(CC#N)C[CH]O + [H] (hydrogen atom)	4.112
C-O	[CH2]CC(C)CC#N + [OH] (hydroxyl radical)	4.091
C-H	CC([CH]C#N)CCO + [H] (hydrogen atom)	4.061
C-C	C[CH]CC#N + [CH2]CO	3.920
C-C	[CH3] (methyl radical) + N#CC[CH]CCO	3.870
C-C	[CH2]C(C)CC#N + [CH2]O	3.793
C-C	C[CH]CCO + [CH2]C#N	3.604

**CC(CC#N)CCc1ccccc1**

bond	radicals formed	bond dissociation enthalpy (eV)
C-C	[CH2]C(C)CCc1ccccc1 + [C]#N	5.306
C-H	CC(CC#N)CCc1cc[c]cc1 + [H] (hydrogen atom)	4.901
C-H	CC(CC#N)CCc1c[c]ccc1 + [H] (hydrogen atom)	4.882
C-H	CC(CC#N)CCc1[c]cccc1 + [H] (hydrogen atom)	4.861
C-C	[CH2]CC(C)CC#N + [c]1ccccc1 (phenyl radical)	4.455
C-H	[CH2]C(CC#N)CCc1ccccc1 + [H] (hydrogen atom)	4.435
C-H	CC([CH]Cc1ccccc1)CC#N + [H] (hydrogen atom)	4.312
C-H	C[C](CC#N)CCc1ccccc1 + [H] (hydrogen atom)	4.197
C-H	CC([CH]C#N)CCc1ccccc1 + [H] (hydrogen atom)	4.040
C-C	C[CH]CC#N + [CH2]Cc1ccccc1	3.925
C-C	[CH3] (methyl radical) + N#CC[CH]CCc1ccccc1	3.871
C-H	CC(CC#N)C[CH]c1ccccc1 + [H] (hydrogen atom)	3.815
C-C	C[CH]CCc1ccccc1 + [CH2]C#N	3.606
C-C	[CH2]C(C)CC#N + [CH2]c1ccccc1 (benzyl radical)	3.391

**CC(CC#N)CN(C)C**

bond	radicals formed	bond dissociation enthalpy (eV)
C-C	[CH2]C(C)CN(C)C + [C]#N	5.331
C-H	[CH2]C(CC#N)CN(C)C + [H] (hydrogen atom)	4.444
C-H	C[C](CC#N)CN(C)C + [H] (hydrogen atom)	4.243
C-H	CC([CH]C#N)CN(C)C + [H] (hydrogen atom)	4.059
C-H	[CH2]N(C)CC(C)CC#N + [H] (hydrogen atom)	4.032
C-H	CC([CH]N(C)C)CC#N + [H] (hydrogen atom)	4.016
C-C	[CH3] (methyl radical) + CN(C)C[CH]CC#N	3.925
C-C	C[CH]CN(C)C + [CH2]C#N	3.621
C-C	C[CH]CC#N + [CH2]N(C)C	3.579
C-N	[CH2]C(C)CC#N + C[N]C	3.507
C-N	C[N]CC(C)CC#N + [CH3] (methyl radical)	3.369

**CC(CC#N)C[N+](=O)[O-]**

bond	radicals formed	bond dissociation enthalpy (eV)
C-C	[CH2]C(C)C[N+](=O)[O-] + [C]#N	5.220
C-H	[CH2]C(CC#N)C[N+](=O)[O-] + [H] (hydrogen atom)	4.449
C-H	CC([CH][N+](=O)[O-])CC#N + [H] (hydrogen atom)	4.270
C-H	C[C](CC#N)C[N+](=O)[O-] + [H] (hydrogen atom)	4.210
C-H	CC([CH]C#N)C[N+](=O)[O-] + [H] (hydrogen atom)	4.078
C-C	[CH3] (methyl radical) + N#CC[CH]C[N+](=O)[O-]	3.913
C-C	C[CH]CC#N + [CH2][N+](=O)[O-]	3.888
C-C	C[CH]C[N+](=O)[O-] + [CH2]C#N	3.521
C-N	[CH2]C(C)CC#N + O=[N+][O-]	2.650